Reaction enthalpies from bond strengths, calculated (isolated molecules, 298.15 K, bond dissociation enthalpies in kcal/mol, machine-learned potential, ±0.6 kcal/mol)

O=[N+]([O-])c1cnccc1Cc1ccccc1 + chlorine, ClCl → chlorobenzene, Clc1ccccc1 + O=[N+]([O-])c1cnccc1CCl: ΔH -17.5 kcal/mol
  broken: C-C in O=[N+]([O-])c1cnccc1Cc1ccccc1 92.5, Cl-Cl in chlorine, ClCl 57.8
  formed: C-Cl in chlorobenzene, Clc1ccccc1 96.9, C-Cl in O=[N+]([O-])c1cnccc1CCl 70.9

O=Cc1cocc1-c1ccccc1 + ammonia, N → Nc1cocc1-c1ccccc1 + formaldehyde, C=O: ΔH 15.9 kcal/mol
  broken: C-C in O=Cc1cocc1-c1ccccc1 104.1, N-H in ammonia, N 107.2
  formed: C-N in Nc1cocc1-c1ccccc1 107.3, C-H in formaldehyde, C=O 88.1